## Proton affinities, calculated (isolated molecules, 298.15 K, ±2 kJ/mol)

### CC(C[Si](C)(C)C)c1ccc(C(N)=O)cc1P(C)C

ion formed: atom, proton affinity (kJ/mol)
CC(C[Si](C)(C)C)c1ccc(C(N)=O)cc1[PH+](C)C: P, 981.2
CC(C[Si](C)(C)C)c1ccc(C(N)=[OH+])cc1P(C)C: O, 918.7

### CN=C(C)C(F)F

C[NH+]=C(C)C(F)F: N, 904.2

### CCc1nnn[nH]1

CCc1[nH]nn[nH+]1: N, 880.7
CCc1n[nH+]n[nH]1: N, 871.6
CCc1nn[nH+][nH]1: N, 811.6

### C=CC1CC1OC(F)(F)F

C=CC1CC1[OH+]C(F)(F)F: O, 723.2

### C#Cc1cc(CN)cc(C(N)=O)c1

C#Cc1cc(C[NH3+])cc(C(N)=O)c1: N, 916.5
C#Cc1cc(CN)cc(C(N)=[OH+])c1: O, 903.8

### C=COC([SiH3])C=COC(C)=O

C=C[OH+]C([SiH3])C=COC(C)=O: O, 847.6
C=COC([SiH3])C=COC(C)=[OH+]: O, 842.8

### CN(CCCO)C(=O)CS

CN(CCCO)C(=[OH+])CS: O, 935.4